**Bond dissociation enthalpy by substituent (calculated, gas phase, 298.15 K, ±1.9 kJ/mol)**

| substituent | molecule | product | bond dissociation enthalpy (kJ/mol) |
| --- | --- | --- | --- |
| aminomethyl | Cc1cc(CN)[nH]n1 | Cc1[c]c(CN)[nH]n1 + [H] | 502 |
| acetyl | CC(=O)c1cc(C)n[nH]1 | CC(=O)c1[c]c(C)n[nH]1 + [H] | 502 |
| hydroxy | Cc1cc(O)[nH]n1 | Cc1[c]c(O)[nH]n1 + [H] | 505 |
| carbamoyl | Cc1cc(C(N)=O)[nH]n1 | Cc1[c]c(C(N)=O)[nH]n1 + [H] | 500 |
| 2-oxopropyl | CC(=O)Cc1cc(C)n[nH]1 | CC(=O)Cc1[c]c(C)n[nH]1 + [H] | 502 |
| oxiranyl | Cc1cc(C2CO2)[nH]n1 | Cc1[c]c(C2CO2)[nH]n1 + [H] | 503 |
| methylthio | CSc1cc(C)n[nH]1 | CSc1[c]c(C)n[nH]1 + [H] | 503 |
| mercapto | Cc1cc(S)[nH]n1 | Cc1[c]c(S)[nH]n1 + [H] | 505 |
| methoxycarbonyl | COC(=O)c1cc(C)n[nH]1 | COC(=O)c1[c]c(C)n[nH]1 + [H] | 505 |